**Electron affinities of radicals (computed, isolated molecules, 298.15 K, from a machine-learned potential, ±0.03 eV)**

radical                                        anion                                           electron affinity (eV)
C#Cn1nccc1C(=O)N(C)c1c(O)cc(N(C)C)c(N)c1N[O]   C#Cn1nccc1C(=O)N(C)c1c(O)cc(N(C)C)c(N)c1N[O-]   1.694
C#Cn1nccc1C(=O)N(C)c1c(O)cc(N(C)C)c([NH])c1NO  C#Cn1nccc1C(=O)N(C)c1c(O)cc(N(C)C)c([NH-])c1NO  1.858
C#Cn1nccc1C(=O)N(C)c1c(O)cc(N(C)C)c(N)c1[N]O   C#Cn1nccc1C(=O)N(C)c1c(O)cc(N(C)C)c(N)c1[N-]O   1.883
NC(=O)[CH]c1cccc(S)c1                          NC(=O)[CH-]c1cccc(S)c1                          2.076
C#Cn1nccc1C(=O)N(C)c1c([O])cc(N(C)C)c(N)c1NO   C#Cn1nccc1C(=O)N(C)c1c([O-])cc(N(C)C)c(N)c1NO   2.550
NC(=O)Cc1cccc([S])c1                           NC(=O)Cc1cccc([S-])c1                           2.715
[O]CC(Cl)CO                                    [O-]CC(Cl)CO                                    2.961
[NH]C(=O)Cc1cccc(S)c1                          [NH-]C(=O)Cc1cccc(S)c1                          3.135
[C]#Cn1nccc1C(=O)N(C)c1c(O)cc(N(C)C)c(N)c1NO   [C-]#Cn1nccc1C(=O)N(C)c1c(O)cc(N(C)C)c(N)c1NO   3.614
[O]C(=O)N1CC1Cl                                O=C([O-])N1CC1Cl                                3.975